## Enthalpies of isomers (calculated, gas phase, 298.15 K)

### C15H14N2O3S (±0.013 eV)

{"isomer": "NC(=O)c1ccc(/C=C/c2ccccc2)c(S(N)(=O)=O)c1", "relative_enthalpy_ev": 0.000}
{"isomer": "NC(=O)c1ccc(/C=C\\c2ccccc2)c(S(N)(=O)=O)c1", "relative_enthalpy_ev": 0.110}

### C15H22N3O2P (±0.04 eV)

{"isomer": "COc1cc(C#C[C@]23CC[C@H](P(C)C)[C@H]2CNCO3)[nH]n1", "relative_enthalpy_ev": 0.000}
{"isomer": "C[C@H](CCc1cc2c(n1P(C)C)[C@H](NO)C2)c1ncco1", "relative_enthalpy_ev": 0.530}

### C15H10ClN (±0.03 eV)

{"isomer": "Clc1ccc2ccc(-c3ccccc3)cc2n1", "relative_enthalpy_ev": 0.000}
{"isomer": "Clc1ccc2ccc(-c3ccccc3)nc2c1", "relative_enthalpy_ev": 0.022}
{"isomer": "N#Cc1ccc(/C=C/c2ccc(Cl)cc2)cc1", "relative_enthalpy_ev": 0.905}

### C11H13N (±0.01 eV)

{"isomer": "C=CC/C=C/c1cccc(N)c1", "relative_enthalpy_ev": 0.000}
{"isomer": "C=CC/C=C\\c1cccc(N)c1", "relative_enthalpy_ev": 0.043}

### C9H13N3O5 (±0.012 eV)

{"isomer": "CO[C@H]1CC[C@@H](CNc2noc(C(=O)O)n2)O1", "relative_enthalpy_ev": 0.000}
{"isomer": "CO[C@H]1CC[C@H](CNc2noc(C(=O)O)n2)O1", "relative_enthalpy_ev": 0.048}

### C16H20N4O3S (±0.015 eV)

{"isomer": "NNc1onc2c(CS[C@H]3C[C@@H]4CCC[C@]4(C(=O)O)C3)cncc12", "relative_enthalpy_ev": 0.000}
{"isomer": "NNc1onc2c(CS[C@H]3C[C@H]4CCC[C@@]4(C(=O)O)C3)cncc12", "relative_enthalpy_ev": 0.063}
{"isomer": "NNc1onc2c(CS[C@H]3C[C@@H]4CCC[C@@]4(C(=O)O)C3)cncc12", "relative_enthalpy_ev": 0.487}
{"isomer": "NNc1onc2c(CS[C@H]3C[C@H]4CCC[C@]4(C(=O)O)C3)cncc12", "relative_enthalpy_ev": 0.537}

### C13H17NO2 (±0.011 eV)

{"isomer": "C=CCC/C(=N\\COc1ccccc1)OC", "relative_enthalpy_ev": 0.000}
{"isomer": "C=CCC/C(=N/COc1ccccc1)OC", "relative_enthalpy_ev": 0.197}

### C10H15N (±0.009 eV)

{"isomer": "N#C[C@@H]1CC[C@@H](C2CC2)CC1", "relative_enthalpy_ev": 0.000}
{"isomer": "N#C[C@@H]1CC[C@H](C2CC2)CC1", "relative_enthalpy_ev": 0.061}